## Interaction energies, computed (gas phase, molecules kept rigid in the shapes that they have in contact, zero with the same shapes far apart, ±0.4 kJ/mol)

### ClCC1C=C1 and C1CO1 (ethylene oxide), Cl···C

distance (Å): energy (kJ/mol)
- 3.28: -7.3
- 3.48: -15.4
- 3.68: -17.2
- 3.88: -16.1
- 4.08: -14.1
- 4.38: -10.8
- 4.68: -8.1
- 5.18: -5.0
- 5.68: -3.2
- 6.68: -1.5
- 7.68: -0.9
- 9.68: -0.4

### C=CCC(C)=S and CF (fluoromethane), S···C

- 3.43: -7.9
- 3.63: -13.1
- 3.83: -14.2
- 4.03: -13.5
- 4.23: -12.1
- 4.53: -9.6
- 4.83: -7.5
- 5.33: -4.9
- 5.83: -3.3
- 6.83: -1.7
- 7.83: -1.0
- 9.83: -0.4

### C[S@@](=O)CC=O and S (hydrogen sulfide), O···S

- 3.00: -10.4
- 3.20: -19.3
- 3.40: -21.3
- 3.60: -20.1
- 3.80: -17.8
- 4.10: -13.7
- 4.40: -10.2
- 4.90: -6.1
- 5.40: -3.6
- 6.40: -1.3
- 7.40: -0.6
- 9.40: -0.1

### COC (dimethyl ether) and OO (hydrogen peroxide), O···H

- 1.40: -4.9
- 1.60: -29.1
- 1.80: -34.1
- 2.00: -31.6
- 2.20: -26.7
- 2.50: -19.3
- 2.80: -13.6
- 3.30: -7.7
- 3.80: -4.6
- 4.80: -1.9
- 5.80: -0.9
- 7.80: -0.3

### CC(=S)OCO and CN(C)C (trimethylamine), H···N

- 1.35: -19.9
- 1.55: -52.5
- 1.75: -59.5
- 1.95: -55.7
- 2.15: -48.2
- 2.45: -36.3
- 2.75: -26.4
- 3.25: -15.4
- 3.75: -9.2
- 4.75: -3.7
- 5.75: -1.6
- 7.75: -0.5

### [C-]#N (cyanide) and CS(C)(=O)=O (dimethyl sulfone), N···C

- 2.82: -73.1
- 3.02: -83.2
- 3.22: -85.7
- 3.42: -84.1
- 3.62: -80.2
- 3.92: -72.7
- 4.22: -64.9
- 4.72: -53.0
- 5.22: -43.5
- 6.22: -30.2
- 7.22: -21.8
- 9.22: -12.9